# Geometry and vibrations of CS[C@@H]1CCC(=O)[C@H](C)C1, C8H14OS, computed (gas phase, Å, at the energy minimum)

24
C8H14OS
H 3.22 -2.01 -0.01
H 4.45 -1.03 -0.81
H -0.02 -1.85 -0.73
C -0.12 0.89 -0.76
C -1.34 1.10 0.15
S 2.31 -0.15 -1.28
H 3.69 -0.43 0.67
C 0.92 -0.03 -0.13
H -3.23 2.13 0.18
C -0.90 -1.22 1.14
H -2.76 1.54 -1.40
H -1.96 2.96 -0.72
H 0.32 1.86 -0.99
C 0.30 -1.38 0.21
H -0.46 0.45 -1.70
C 3.52 -0.99 -0.24
H 1.04 -2.04 0.67
H -0.98 1.55 1.08
O -3.06 -0.56 0.38
H 1.30 0.44 0.79
H -1.39 -2.17 1.34
C -2.39 1.99 -0.48
C -1.90 -0.26 0.55
H -0.56 -0.81 2.10

Frequencies (harmonic, cm-1): 54, 70, 121, 150, 176, 201, 219, 247, 280, 337, 354, 390, 447, 480, 573, 687, 735, 742, 798, 853, 895, 908, 946, 974, 980, 997, 1016, 1083, 1102, 1129, 1136, 1159, 1190, 1217, 1266, 1281, 1303, 1326, 1348, 1360, 1370, 1379, 1399, 1419, 1477, 1477, 1490, 1493, 1498, 1503, 1508, 1773, 3002, 3010, 3026, 3031, 3042, 3044, 3047, 3086, 3095, 3120, 3123, 3130, 3136, 3145
Zero-point energy: 546 kJ/mol
Entropy at 298.15 K (vibrations below 60 cm^-1 counted as 60): 433.8 J/(mol K)
Rotational constants (GHz): 2.311, 0.652, 0.542